**Reaction enthalpies from bond strengths, computed (gas phase, 298.15 K, bond dissociation enthalpies in kJ/mol, from a machine-learned potential, ±2 kJ/mol)**

CCCC(=O)CC(=O)O + hydrogen sulfide, S -> O=C(O)S + CCCC(C)=O: ΔH 9 kJ/mol
  broken: C-C in CCCC(=O)CC(=O)O 359, S-H in hydrogen sulfide, S 380
  formed: C-S in O=C(O)S 327, C-H in CCCC(C)=O 403